Computed isomers (gas phase, 298.15 K)

C18H24ClFNOPSi (±1.4 kJ/mol)

isomer: relative enthalpy (kJ/mol)
C#C[C@H](Cl)c1cccc([P@@](C)[C@H](F)C(=C)NC(C)=O)c1[Si](C)(C)C: 0
C#C[C@H](Cl)c1cccc([P@](C)[C@H](F)C(=C)NC(C)=O)c1[Si](C)(C)C: 4
C#C[C@H](Cl)c1cccc([P@](C)[C@@H](F)C(=C)NC(C)=O)c1[Si](C)(C)C: 10
C#C[C@H](Cl)c1cccc([P@@](C)[C@@H](F)C(=C)NC(C)=O)c1[Si](C)(C)C: 3

C9H14N4O2 (±1 kJ/mol)

CCC(=O)c1cnnn1/C=N/OC(C)C: 4
CCC(=O)c1cnnn1/C=N\OC(C)C: 0

C7H14N2O2 (±0.9 kJ/mol)

CC(=O)N[C@H]1CCNC[C@@H]1O: 5
CC(=O)N[C@H]1CCNC[C@H]1O: 0

C12H15F2N3O2 (±1.2 kJ/mol)

C[C@]1(OC(=O)c2ccnnc2)CCC[C@]1(N)C(F)F: 3
C[C@]1(OC(=O)c2ccnnc2)CCC[C@@]1(N)C(F)F: 0

C12H20N4O5S2 (±1.4 kJ/mol)

CN[C@]12C[C@H](S(N)(=O)=O)[C@H]1C[C@@H](SCOCCc1nnco1)O2: 0
CN[C@]12C[C@H](S(N)(=O)=O)[C@@H]1C[C@H](SCOCCc1nnco1)O2: 138
CN[C@]12C[C@H](S(N)(=O)=O)[C@H]1C[C@H](SCOCCc1nnco1)O2: 15

C15H25BrN4OS (±1.3 kJ/mol)

CC(C)(C)[C@](Cc1nncs1)(C(N)=O)[C@]1(Br)CCCCNC1: 3
CC(C)(C)[C@](Cc1nncs1)(C(N)=O)[C@@]1(Br)CCCCNC1: 0

C9H8N2O2 (±2 kJ/mol)

c1onc2nc3c(cc12)CCOC3: 286
Nc1ccc2c[nH]c(C(=O)O)c2c1: 0
COc1ncc(O)c2cnccc12: 109
COC(=O)n1cnc2ccccc21: 29
C=Cc1cncc(C(N)=O)c1C=O: 134

C10H16N4O (±1 kJ/mol)

O=C[C@H]1CCC[C@@H](CCn2cnnn2)C1: 0
O=C[C@H]1CCC[C@H](CCn2cnnn2)C1: 0